Calculated conformers (gas phase, atoms numbered as in the SMILES, hydrogens last, machine-learned potential, ±0.1 kcal/mol):

CC#CCC(=O)COC:

| conformer | shape | energy above the lowest (kcal/mol) |
| --- | --- | --- |
| 1 | C3-C4-C5-O6 118°; C4-C5-C7-O8 -33°; C5-C7-O8-C9 172° | 0.00 |
| 2 | C3-C4-C5-O6 117°; C4-C5-C7-O8 -32°; C5-C7-O8-C9 171° | 0.01 |
| 3 | C3-C4-C5-O6 0°; C4-C5-C7-O8 3°; C5-C7-O8-C9 180° | 0.27 |
| 4 | C3-C4-C5-O6 -155°; C4-C5-C7-O8 176°; C5-C7-O8-C9 -73° | 0.41 |
| 5 | C3-C4-C5-O6 155°; C4-C5-C7-O8 -171°; C5-C7-O8-C9 -77° | 0.45 |

CC#CCC(=O)OC(C)=O:

| conformer | shape | energy above the lowest (kcal/mol) |
| --- | --- | --- |
| 1 | C3-C4-C5-O6 141°; C4-C5-O7-C8 -43°; C5-O7-C8-C9 162° | 0.00 |
| 2 | C3-C4-C5-O6 -112°; C4-C5-O7-C8 -165°; C5-O7-C8-C9 40° | 1.22 |
| 3 | C3-C4-C5-O6 3°; C4-C5-O7-C8 171°; C5-O7-C8-C9 -35° | 1.31 |
| 4 | C3-C4-C5-O6 18°; C4-C5-O7-C8 -44°; C5-O7-C8-C9 174° | 1.77 |

CC#CCC(=O)[SiH3]:

| conformer | shape | energy above the lowest (kcal/mol) |
| --- | --- | --- |
| 1 | C3-C4-C5-O6 140° | 0.00 |
| 2 | C3-C4-C5-O6 0° | 1.81 |